Proton affinities, computed (isolated molecules, 298.15 K, machine-learned potential, ±0.5 kcal/mol):

**C=CC=CC(=O)C(C)(C)C**

ion formed,atom,proton affinity (kcal/mol)
C=CC=CC(=[OH+])C(C)(C)C,O,212.0

**C=CC=CC(=O)C(F)(F)F**

ion formed,atom,proton affinity (kcal/mol)
C=CC=CC(=[OH+])C(F)(F)F,O,192.9

**C=CC=CC(=O)C(N)=O**

ion formed,atom,proton affinity (kcal/mol)
C=CC=CC(=O)C(N)=[OH+],O,205.3
C=CC=CC(=[OH+])C(N)=O,O,202.9